**Isomers, computed (gas phase, 298.15 K)**

C17H20O (±0.8 kcal/mol):

isomer: enthalpy above the lowest of these (kcal/mol)
- O[C@H](c1ccc2ccccc2c1)C1CCCCC1: 0.0
- C(=C\C1CCCCCC1)/c1occ2ccccc12: 40.5
- C#C[C@H]1CCC[C@@H]1C(=O)C[C@H](C)c1ccccc1: 49.1

C9H10N2 (±0.2 kcal/mol):

- C=C/C=N/c1ccc(N)cc1: 0.0
- C=C/C=N\c1ccc(N)cc1: 3.3